**Conformers, computed (gas phase, atoms numbered as in the SMILES, hydrogens last, machine-learned potential, ±0.1 kcal/mol)**

CC(=O)n1c(C=O)ccc1[C@@H](CCO)CC/C=N/O:

| conformer | shape | relative energy (kcal/mol) |
| --- | --- | --- |
| 1 | C1-C2-N4-C5 -36°; N4-C5-C6-O7 -2°; C9-C10-C11-C12 -97°; C10-C11-C12-C13 63°; C11-C12-C13-O14 73° | 0.00 |
| 2 | C1-C2-N4-C5 45°; N4-C5-C6-O7 2°; C9-C10-C11-C12 -104°; C10-C11-C12-C13 51°; C11-C12-C13-O14 -79° | 0.18 |
| 3 | C1-C2-N4-C5 -47°; N4-C5-C6-O7 -1°; C9-C10-C11-C12 -23°; C10-C11-C12-C13 -72°; C11-C12-C13-O14 -65° | 0.26 |
| 4 | C1-C2-N4-C5 62°; N4-C5-C6-O7 0°; C9-C10-C11-C12 111°; C10-C11-C12-C13 -47°; C11-C12-C13-O14 -175° | 0.31 |
| 5 | C1-C2-N4-C5 -32°; N4-C5-C6-O7 -2°; C9-C10-C11-C12 -98°; C10-C11-C12-C13 70°; C11-C12-C13-O14 -172° | 1.69 |

CC(=O)n1c(C=O)ccc1[C@@H](CCO)CC/C=N\O:

| conformer | shape | relative energy (kcal/mol) |
| --- | --- | --- |
| 1 | C1-C2-N4-C5 39°; N4-C5-C6-O7 2°; C9-C10-C11-C12 -33°; C10-C11-C12-C13 -64°; C11-C12-C13-O14 -180° | 0.00 |
| 2 | C1-C2-N4-C5 53°; N4-C5-C6-O7 1°; C9-C10-C11-C12 103°; C10-C11-C12-C13 -58°; C11-C12-C13-O14 -57° | 0.33 |
| 3 | C1-C2-N4-C5 50°; N4-C5-C6-O7 1°; C9-C10-C11-C12 86°; C10-C11-C12-C13 63°; C11-C12-C13-O14 72°; hydrogen bond O14-H···O3 1.95 Å | 0.46 |
| 4 | C1-C2-N4-C5 -37°; N4-C5-C6-O7 -1°; C9-C10-C11-C12 -95°; C10-C11-C12-C13 71°; C11-C12-C13-O14 -171° | 0.50 |
| 5 | C1-C2-N4-C5 39°; N4-C5-C6-O7 3°; C9-C10-C11-C12 91°; C10-C11-C12-C13 68°; C11-C12-C13-O14 69°; hydrogen bond O14-H···O3 1.96 Å | 1.19 |

CC(=O)n1c(CF)nc(NN)c1F:

| conformer | shape | relative energy (kcal/mol) |
| --- | --- | --- |
| 1 | C1-C2-N4-C5 174°; N4-C5-C6-F7 -68°; N8-C9-N10-N11 -41°; C9-N10-N11-H20 84° | 0.00 |
| 2 | C1-C2-N4-C5 -171°; N4-C5-C6-F7 68°; N8-C9-N10-N11 147°; C9-N10-N11-H20 85° | 0.11 |
| 3 | C1-C2-N4-C5 170°; N4-C5-C6-F7 -67°; N8-C9-N10-N11 39°; C9-N10-N11-H20 31° | 0.24 |
| 4 | C1-C2-N4-C5 178°; N4-C5-C6-F7 -179°; N8-C9-N10-N11 -148°; C9-N10-N11-H20 92° | 1.97 |